Calculated electron affinities of radicals (gas phase, 298.15 K, ±0.8 kcal/mol)

radical: anion | electron affinity (kcal/mol)
CCOc1ncc(C=CC(=O)Nc2ccc3nsnc3c2)cc1[O]: CCOc1ncc(C=CC(=O)Nc2ccc3nsnc3c2)cc1[O-] | 65.9
CCOc1ncc(C=CC(=O)[N]c2ccc3nsnc3c2)cc1O: CCOc1ncc(C=CC(=O)[N-]c2ccc3nsnc3c2)cc1O | 75.3